## Calculated geometry (isolated molecules, Å, at the energy minimum)

### CC[C@@H]1C[C@H](F)CCO1, C7H13FO

22
CC[C@@H]1C[C@H](F)CCO1
H -1.1550 2.3187 2.9429
H -2.0715 1.2281 1.9007
H 0.2745 -0.6538 1.1905
H -0.9186 0.5772 3.0636
H -0.0573 -2.1870 -2.5066
O -1.1106 -0.0017 -0.1760
H 1.5630 -1.8675 -0.7024
F 2.2816 -0.9038 -2.3006
H -0.9800 -2.0575 -0.2062
H -0.1979 2.2910 0.6242
C -0.0064 1.4690 1.3170
H 0.9580 1.6650 1.7898
C -1.1038 1.3960 2.3673
C -0.0477 -1.2359 -1.9737
C -1.1241 -1.2176 -0.8984
H 2.2208 0.3690 0.0419
C 1.2952 -1.0074 -1.3225
C 1.2745 0.2512 -0.4870
H 1.1368 1.1112 -1.1453
C 0.1192 0.1962 0.5071
H -2.1154 -1.3053 -1.3361
H -0.2353 -0.4351 -2.6901

Rotational constants (GHz): 3.181, 1.001, 0.806

### CC[C@@H]1C[C@H](N(C)C)CCN1, C9H20N2

31
CC[C@@H]1C[C@H](N(C)C)CCN1
N 0.2838 -1.0137 1.7107
C -0.0170 1.1001 3.8396
C 0.1565 -0.2005 -1.0720
H -1.6006 0.0700 0.1251
H 0.2185 -1.8989 -3.2093
H -1.5655 1.6792 -2.0555
H -1.3565 1.1761 -3.7251
H 1.0952 -2.1338 -1.3592
C 0.0977 0.3962 1.3933
H 2.1111 -1.1831 0.6353
C -0.6032 0.5105 0.0459
H -0.4149 -0.7071 -4.3319
H -0.5915 1.6741 4.5650
H -0.7181 1.5706 -0.1795
H 1.1262 0.3183 -1.2098
C -0.8803 1.1979 -2.7468
C 1.1251 -1.6677 0.7187
H 1.1462 -0.4199 -3.5406
H 0.9739 1.5503 3.7664
C 0.1337 -0.8334 -3.4008
H -0.4959 -2.1831 -0.5915
H -1.6770 0.5868 2.5611
H 1.0744 0.9086 1.3128
H 1.2906 -2.6998 1.0265
H 0.0969 0.0953 4.2466
H 0.7123 -1.1033 2.6221
C 0.4474 -1.6351 -0.6396
N -0.5926 -0.1663 -2.3314
H -0.8991 2.1128 2.1642
H 0.0314 1.8131 -2.8229
C -0.7088 1.0857 2.4829

Rotational constants (GHz): 2.111, 0.611, 0.495